# Enthalpies of homolysis, calculated (isolated molecules, 298.15 K, ±2 kJ/mol)

## CC(=O)Nc1cc(S)cc(Br)c1

| bond | radicals formed | enthalpy of homolysis (kJ/mol) |
| --- | --- | --- |
| S-H | CC(=O)Nc1cc([S])cc(Br)c1 + [H] | 340.7 |
| C-Br | CC(=O)Nc1c[c]cc(S)c1 + [Br] | 342.9 |
| C-N | C[C]=O + [NH]c1cc(S)cc(Br)c1 | 351.5 |
| C-S | CC(=O)Nc1c[c]cc(Br)c1 + [SH] | 367.5 |
| C-C | [CH3] + O=[C]Nc1cc(S)cc(Br)c1 | 370.4 |
| N-H | CC(=O)[N]c1cc(S)cc(Br)c1 + [H] | 408.7 |
| C-H | [CH2]C(=O)Nc1cc(S)cc(Br)c1 + [H] | 409.9 |
| C-N | CC([NH])=O + Sc1c[c]cc(Br)c1 | 460.3 |
| C-H | CC(=O)Nc1[c]c(S)cc(Br)c1 + [H] | 474.5 |
| C-H | CC(=O)Nc1[c]c(Br)cc(S)c1 + [H] | 481.1 |
| C-H | CC(=O)Nc1cc(S)[c]c(Br)c1 + [H] | 481.9 |

## CC(=O)Nc1cc(S)cc(CN)c1

| bond | radicals formed | enthalpy of homolysis (kJ/mol) |
| --- | --- | --- |
| C-N | [CH2]c1cc(S)cc(NC(C)=O)c1 + [NH2] | 310.0 |
| C-H | CC(=O)Nc1cc(S)cc([CH]N)c1 + [H] | 338.2 |
| S-H | CC(=O)Nc1cc([S])cc(CN)c1 + [H] | 338.9 |
| C-N | C[C]=O + [NH]c1cc(S)cc(CN)c1 | 349.6 |
| C-C | [CH3] + NCc1cc(S)cc(N[C]=O)c1 | 368.0 |
| C-S | CC(=O)Nc1c[c]cc(CN)c1 + [SH] | 368.7 |
| C-C | CC(=O)Nc1c[c]cc(S)c1 + [CH2]N | 401.8 |
| N-H | CC(=O)[N]c1cc(S)cc(CN)c1 + [H] | 404.5 |
| C-H | [CH2]C(=O)Nc1cc(S)cc(CN)c1 + [H] | 409.4 |
| N-H | CC(=O)Nc1cc(S)cc(C[NH])c1 + [H] | 417.5 |
| C-N | CC([NH])=O + NCc1c[c]cc(S)c1 | 461.2 |
| C-H | CC(=O)Nc1[c]c(S)cc(CN)c1 + [H] | 474.1 |
| C-H | CC(=O)Nc1cc(S)[c]c(CN)c1 + [H] | 476.8 |
| C-H | CC(=O)Nc1[c]c(CN)cc(S)c1 + [H] | 477.2 |

## CC(=O)Nc1cc([N+](=O)[O-])cc(C(C)(C)C)c1

| bond | radicals formed | enthalpy of homolysis (kJ/mol) |
| --- | --- | --- |
| C-N | CC(=O)Nc1c[c]cc(C(C)(C)C)c1 + O=[N+][O-] | 310.6 |
| C-C | C[C](C)c1cc(NC(C)=O)cc([N+](=O)[O-])c1 + [CH3] | 318.6 |
| C-N | C[C]=O + CC(C)(C)c1cc([NH])cc([N+](=O)[O-])c1 | 354.8 |
| C-C | [CH3] + CC(C)(C)c1cc(N[C]=O)cc([N+](=O)[O-])c1 | 371.1 |
| C-H | [CH2]C(=O)Nc1cc([N+](=O)[O-])cc(C(C)(C)C)c1 + [H] | 409.8 |
| N-H | CC(=O)[N]c1cc([N+](=O)[O-])cc(C(C)(C)C)c1 + [H] | 410.8 |
| C-C | CC(=O)Nc1c[c]cc([N+](=O)[O-])c1 + C[C](C)C | 419.4 |
| C-H | [CH2]C(C)(C)c1cc(NC(C)=O)cc([N+](=O)[O-])c1 + [H] | 428.6 |
| C-N | CC([NH])=O + CC(C)(C)c1c[c]cc([N+](=O)[O-])c1 | 463.0 |
| C-H | CC(=O)Nc1[c]c(C(C)(C)C)cc([N+](=O)[O-])c1 + [H] | 468.3 |
| C-H | CC(=O)Nc1cc([N+](=O)[O-])[c]c(C(C)(C)C)c1 + [H] | 480.4 |
| C-H | CC(=O)Nc1[c]c([N+](=O)[O-])cc(C(C)(C)C)c1 + [H] | 485.8 |

## CC(=O)Oc1cc(C#N)cc(S(C)(=O)=O)c1

| bond | radicals formed | enthalpy of homolysis (kJ/mol) |
| --- | --- | --- |
| C-S | CC(=O)Oc1cc(C#N)cc([S](=O)=O)c1 + [CH3] | 305.8 |
| C-O | C[C]=O + CS(=O)(=O)c1cc([O])cc(C#N)c1 | 336.5 |
| C-S | CC(=O)Oc1c[c]cc(C#N)c1 + C[S](=O)=O | 343.0 |
| C-C | [CH3] + CS(=O)(=O)c1cc(C#N)cc(O[C]=O)c1 | 400.2 |
| C-H | [CH2]C(=O)Oc1cc(C#N)cc(S(C)(=O)=O)c1 + [H] | 412.5 |
| C-O | CC([O])=O + CS(=O)(=O)c1c[c]cc(C#N)c1 | 421.4 |
| C-H | [CH2]S(=O)(=O)c1cc(C#N)cc(OC(C)=O)c1 + [H] | 437.4 |
| C-H | CC(=O)Oc1[c]c(S(C)(=O)=O)cc(C#N)c1 + [H] | 481.1 |
| C-H | CC(=O)Oc1[c]c(C#N)cc(S(C)(=O)=O)c1 + [H] | 484.4 |
| C-H | CC(=O)Oc1cc(C#N)[c]c(S(C)(=O)=O)c1 + [H] | 489.9 |
| C-C | CC(=O)Oc1c[c]cc(S(C)(=O)=O)c1 + [C]#N | 551.6 |